Relaxed molecules: calculated positions (bohr); atoms in the order of the SMILES, hydrogens last

**CC/C=C/[C@H](O)OC(C)=O**

Bonds of each atom but hydrogen, with their lengths:
C1: C2 2.872, H11 2.059, H12 2.059, H13 2.057
C2: C1 2.872, C3 2.830, H14 2.065, H15 2.065
C3: C2 2.830, C4 2.517, H16 2.052
C4: C3 2.517, C5 2.808, H17 2.044
C5: C4 2.808, O6 2.619, O7 2.748, H18 2.061
O6: C5 2.619, H19 1.821
O7: C5 2.748, C8 2.533
C8: O7 2.533, C9 2.831, O10 2.286
C9: C8 2.831, H20 2.053, H21 2.048, H22 2.055
O10: C8 2.286

Angles: C1–C2–C3 115°, C2–C3–C4 126°, C3–C4–C5 122°, C4–C5–O6 110°, C4–C5–O7 107°, O6–C5–O7 110°, C5–O7–C8 114°, O7–C8–C9 112°, O7–C8–O10 123°, C9–C8–O10 125°

atom x y z
C1 -2.982 1.553 5.670
C2 -0.270 2.407 5.263
C3 0.710 2.068 2.630
C4 -0.594 1.164 0.676
C5 0.528 0.935 -1.888
O6 -0.929 2.273 -3.604
O7 0.521 -1.742 -2.507
C8 1.633 -2.308 -4.711
C9 1.614 -5.096 -5.205
O10 2.521 -0.734 -6.111
H11 -3.195 -0.453 5.257
H12 -4.282 2.594 4.460
H13 -3.548 1.863 7.623
H14 0.983 1.395 6.555
H15 -0.080 4.401 5.767
H16 2.659 2.630 2.317
H17 -2.546 0.581 0.842
H18 2.497 1.542 -1.927
H19 -0.018 2.231 -5.180
H20 2.526 -6.082 -3.652
H21 2.582 -5.482 -6.968
H22 -0.331 -5.752 -5.307

**O=[N+]([O-])c1ccc(-c2ncccc2Cl)cc1**

Bonds of each atom but hydrogen, with their lengths:
O1: N2 2.309
N2: O1 2.309, O3 2.310, C4 2.776
O3: N2 2.310
C4: N2 2.776, C5 2.619, C16 2.618
C5: C4 2.619, C6 2.623, H17 2.036
C6: C5 2.623, C7 2.637, H18 2.040
C7: C6 2.637, C8 2.801, C15 2.640
C8: C7 2.801, N9 2.535, C13 2.647
N9: C8 2.535, C10 2.515
C10: N9 2.515, C11 2.625, H19 2.045
C11: C10 2.625, C12 2.617, H20 2.039
C12: C11 2.617, C13 2.624, H21 2.041
C13: C8 2.647, C12 2.624, Cl14 3.267
Cl14: C13 3.267
C15: C7 2.640, C16 2.620, H22 2.040
C16: C4 2.618, C15 2.620, H23 2.038

Angles: O1–N2–O3 125°, O1–N2–C4 118°, O3–N2–C4 118°, N2–C4–C5 119°, N2–C4–C16 119°, C5–C4–C16 122°, C4–C5–C6 119°, C5–C6–C7 120°, C6–C7–C8 122°, C6–C7–C15 120°, C8–C7–C15 118°, C7–C8–N9 115°, C7–C8–C13 124°, N9–C8–C13 121°, C8–N9–C10 119°, N9–C10–C11 123°, C10–C11–C12 118°, C11–C12–C13 119°, C8–C13–C12 120°, C8–C13–Cl14 122°, C12–C13–Cl14 118°, C7–C15–C16 121°, C4–C16–C15 118°

atom x y z
O1 -7.135 6.403 -0.839
N2 -4.855 6.691 -1.058
O3 -3.821 8.696 -1.553
C4 -3.237 4.464 -0.700
C5 -0.654 4.713 -1.052
C6 0.863 2.598 -0.728
C7 -0.197 0.284 -0.037
C8 1.371 -1.991 0.421
N9 0.793 -3.291 2.519
C10 2.117 -5.351 3.092
C11 4.091 -6.256 1.618
C12 4.675 -4.970 -0.585
C13 3.298 -2.821 -1.192
Cl14 3.962 -1.327 -4.021
C15 -2.803 0.109 0.345
C16 -4.347 2.196 -0.007
H17 0.127 6.524 -1.559
H18 2.880 2.768 -0.980
H19 1.569 -6.315 4.810
H20 5.119 -7.930 2.166
H21 6.152 -5.610 -1.840
H22 -3.602 -1.675 0.929
H23 -6.365 2.094 0.257

**O=[N+]([O-])c1ccc(CSSCC2CC2)cc1**

Bonds of each atom but hydrogen, with their lengths:
O1: N2 2.308
N2: O1 2.308, O3 2.310, C4 2.775
O3: N2 2.310
C4: N2 2.775, C5 2.624, C16 2.617
C5: C4 2.624, C6 2.618, H17 2.038
C6: C5 2.618, C7 2.641, H18 2.044
C7: C6 2.641, C8 2.824, C15 2.636
C8: C7 2.824, S9 3.455, H19 2.055, H20 2.061
S9: C8 3.455, S10 3.836
S10: S9 3.836, C11 3.444
C11: S10 3.444, C12 2.830, H21 2.059, H22 2.066
C12: C11 2.830, C13 2.844, C14 2.835, H23 2.044
C13: C12 2.844, C14 2.839, H24 2.039, H25 2.042
C14: C12 2.835, C13 2.839, H26 2.040, H27 2.041
C15: C7 2.636, C16 2.626, H28 2.043
C16: C4 2.617, C15 2.626, H29 2.038

Angles: O1–N2–O3 125°, O1–N2–C4 118°, O3–N2–C4 118°, N2–C4–C5 119°, N2–C4–C16 119°, C5–C4–C16 122°, C4–C5–C6 118°, C5–C6–C7 121°, C6–C7–C8 120°, C6–C7–C15 119°, C8–C7–C15 120°, C7–C8–S9 112°, C8–S9–S10 103°, S9–S10–C11 105°, S10–C11–C12 115°, C11–C12–C13 118°, C11–C12–C14 120°, C13–C12–C14 60°, C12–C13–C14 60°, C12–C14–C13 60°, C7–C15–C16 121°, C4–C16–C15 118°

atom x y z
O1 -6.081 2.207 5.347
N2 -5.681 0.268 4.160
O3 -6.239 -1.856 4.875
C4 -4.428 0.503 1.695
C5 -3.953 -1.672 0.307
C6 -2.749 -1.434 -2.005
C7 -2.036 0.938 -2.923
C8 -0.603 1.155 -5.347
S9 2.718 0.270 -4.990
S10 4.050 2.911 -2.548
C11 3.666 1.528 0.583
C12 5.169 -0.829 1.027
C13 4.463 -2.473 3.238
C14 3.966 -3.358 0.587
C15 -2.567 3.086 -1.491
C16 -3.767 2.885 0.836
H17 -4.518 -3.484 1.048
H18 -2.331 -3.105 -3.105
H19 -0.694 3.060 -6.111
H20 -1.317 -0.165 -6.760
H21 1.665 1.212 0.954
H22 4.307 3.058 1.814
H23 7.162 -0.674 0.600
H24 5.972 -3.357 4.286
H25 2.857 -1.897 4.360
H26 5.127 -4.855 -0.170
H27 2.030 -3.361 -0.060
H28 -2.012 4.923 -2.192
H29 -4.183 4.520 1.979

**NC[C@H]1C(=O)NC(=O)[C@@H]1S**

Bonds of each atom but hydrogen, with their lengths:
N1: C2 2.760, H11 1.912, H12 1.908
C2: N1 2.760, C3 2.875, H13 2.059, H14 2.066
C3: C2 2.875, C4 2.873, C9 2.890, H15 2.067
C4: C3 2.873, O5 2.277, N6 2.611
O5: C4 2.277
N6: C4 2.611, C7 2.618, H16 1.903
C7: N6 2.618, O8 2.271, C9 2.871
O8: C7 2.271
C9: C3 2.890, C7 2.871, S10 3.413, H17 2.060
S10: C9 3.413, H18 2.528

Angles: N1–C2–C3 110°, C2–C3–C4 111°, C2–C3–C9 115°, C4–C3–C9 104°, C3–C4–O5 127°, C3–C4–N6 108°, O5–C4–N6 125°, C4–N6–C7 114°, N6–C7–O8 125°, N6–C7–C9 107°, O8–C7–C9 128°, C3–C9–C7 105°, C3–C9–S10 112°, C7–C9–S10 112°

atom x y z
N1 0.978 -3.813 -1.101
C2 -0.246 -3.026 1.244
C3 -0.246 -0.156 1.413
C4 2.417 0.897 1.181
O5 4.303 0.090 2.170
N6 2.311 2.978 -0.392
C7 -0.023 3.357 -1.516
O8 -0.546 5.060 -2.925
C9 -1.709 1.187 -0.686
S10 -4.770 2.255 0.381
H11 2.877 -3.780 -0.885
H12 0.500 -5.606 -1.546
H13 -2.200 -3.676 1.221
H14 0.655 -3.787 2.940
H15 -0.945 0.432 3.267
H16 3.832 4.052 -0.786
H17 -1.903 -0.079 -2.300
H18 -5.287 3.619 -1.684

**CC(=O)O[C@H](N)C(=O)NCN(C)C**

Bonds of each atom but hydrogen, with their lengths:
C1: C2 2.825, H14 2.054, H15 2.048, H16 2.058
C2: C1 2.825, O3 2.282, O4 2.544
O3: C2 2.282
O4: C2 2.544, C5 2.716
C5: O4 2.716, N6 2.700, C7 2.910, H17 2.056
N6: C5 2.700, H18 1.906, H19 1.910
C7: C5 2.910, O8 2.299, N9 2.548
O8: C7 2.299
N9: C7 2.548, C10 2.756, H20 1.902
C10: N9 2.756, N11 2.725, H21 2.056, H22 2.054
N11: C10 2.725, C12 2.745, C13 2.740
C12: N11 2.745, H23 2.077, H24 2.054, H25 2.059
C13: N11 2.740, H26 2.078, H27 2.061, H28 2.058

Angles: C1–C2–O3 125°, C1–C2–O4 111°, O3–C2–O4 123°, C2–O4–C5 115°, O4–C5–N6 116°, O4–C5–C7 109°, N6–C5–C7 113°, C5–C7–O8 121°, C5–C7–N9 114°, O8–C7–N9 125°, C7–N9–C10 122°, N9–C10–N11 116°, C10–N11–C12 112°, C10–N11–C13 112°, C12–N11–C13 111°

atom x y z
C1 6.618 3.786 3.865
C2 4.130 2.463 3.661
O3 3.690 0.348 4.395
O4 2.388 3.931 2.528
C5 0.064 2.675 1.896
N6 -1.472 1.920 3.984
C7 0.651 0.479 0.079
O8 2.470 0.565 -1.325
N9 -1.086 -1.385 0.110
C10 -0.903 -3.588 -1.536
N11 -2.472 -3.523 -3.763
C12 -1.801 -1.466 -5.453
C13 -5.142 -3.463 -3.152
H14 6.354 5.700 4.563
H15 7.862 2.723 5.096
H16 7.435 3.906 1.980
H17 -0.952 4.092 0.806
H18 -2.137 3.434 4.932
H19 -0.459 0.822 5.174
H20 -2.439 -1.252 1.440
H21 -1.414 -5.245 -0.431
H22 1.064 -3.726 -2.112
H23 -2.222 0.400 -4.644
H24 0.209 -1.538 -5.872
H25 -2.864 -1.662 -7.205
H26 -5.722 -1.696 -2.224
H27 -5.607 -5.042 -1.912
H28 -6.240 -3.658 -4.882

**O=C[C@H]1CC[C@H](CF)C1**

Bonds of each atom but hydrogen, with their lengths:
O1: C2 2.283
C2: O1 2.283, C3 2.846, H10 2.091
C3: C2 2.846, C4 2.905, C9 2.880, H11 2.064
C4: C3 2.905, C5 2.891, H12 2.062, H13 2.060
C5: C4 2.891, C6 2.923, H14 2.061, H15 2.057
C6: C5 2.923, C7 2.850, C9 2.920, H16 2.063
C7: C6 2.850, F8 2.637, H17 2.060, H18 2.060
F8: C7 2.637
C9: C3 2.880, C6 2.920, H19 2.060, H20 2.057

Angles: O1–C2–C3 125°, C2–C3–C4 109°, C2–C3–C9 113°, C4–C3–C9 103°, C3–C4–C5 103°, C4–C5–C6 105°, C5–C6–C7 112°, C5–C6–C9 106°, C7–C6–C9 112°, C6–C7–F8 110°, C3–C9–C6 105°

atom x y z
O1 -4.864 -1.263 -1.782
C2 -3.248 -0.344 -3.108
C3 -0.448 -0.574 -2.656
C4 0.587 2.032 -1.896
C5 -0.170 2.254 0.885
C6 -0.049 -0.469 1.942
C7 2.106 -0.831 3.772
F8 4.383 -0.185 2.610
C9 0.180 -2.224 -0.380
H10 -3.779 0.814 -4.766
H11 0.406 -1.239 -4.414
H12 -0.143 3.566 -3.064
H13 2.638 2.008 -2.082
H14 -2.097 2.970 1.031
H15 1.056 3.542 1.919
H16 -1.784 -0.899 2.971
H17 1.909 0.383 5.425
H18 2.267 -2.793 4.378
H19 2.120 -2.893 -0.556
H20 -1.067 -3.853 -0.236

**Fc1ccc(/C=C/C=C/Cl)cc1**

Bonds of each atom but hydrogen, with their lengths:
F1: C2 2.536
C2: F1 2.536, C3 2.619, C12 2.609
C3: C2 2.619, C4 2.619, H13 2.041
C4: C3 2.619, C5 2.647, H14 2.041
C5: C4 2.647, C6 2.763, C11 2.642
C6: C5 2.763, C7 2.542, H15 2.049
C7: C6 2.542, C8 2.733, H16 2.048
C8: C7 2.733, C9 2.526, H17 2.045
C9: C8 2.526, Cl10 3.254, H18 2.039
Cl10: C9 3.254
C11: C5 2.642, C12 2.626, H19 2.044
C12: C2 2.609, C11 2.626, H20 2.042

Angles: F1–C2–C3 119°, F1–C2–C12 119°, C3–C2–C12 122°, C2–C3–C4 119°, C3–C4–C5 121°, C4–C5–C6 123°, C4–C5–C11 118°, C6–C5–C11 119°, C5–C6–C7 127°, C6–C7–C8 123°, C7–C8–C9 122°, C8–C9–Cl10 123°, C5–C11–C12 122°, C2–C12–C11 118°

atom x y z
F1 5.504 -6.024 -3.774
C2 3.766 -4.441 -2.823
C3 4.564 -2.444 -1.329
C4 2.767 -0.812 -0.345
C5 0.189 -1.157 -0.836
C6 -1.778 0.505 0.165
C7 -1.445 2.528 1.668
C8 -3.530 4.047 2.571
C9 -3.189 6.050 4.072
Cl10 -5.660 7.864 5.163
C11 -0.528 -3.197 -2.354
C12 1.246 -4.853 -3.357
H13 6.555 -2.192 -0.960
H14 3.388 0.747 0.817
H15 -3.694 0.020 -0.377
H16 0.434 3.086 2.263
H17 -5.425 3.526 2.004
H18 -1.358 6.677 4.714
H19 -2.510 -3.495 -2.755
H20 0.700 -6.434 -4.528

**C[C@H](Cl)CCc1ccncc1**

Bonds of each atom but hydrogen, with their lengths:
C1: C2 2.859, H12 2.055, H13 2.059, H14 2.059
C2: C1 2.859, Cl3 3.411, C4 2.867, H15 2.057
Cl3: C2 3.411
C4: C2 2.867, C5 2.892, H16 2.067, H17 2.062
C5: C4 2.892, C6 2.841, H18 2.061, H19 2.058
C6: C5 2.841, C7 2.629, C11 2.633
C7: C6 2.629, C8 2.626, H20 2.046
C8: C7 2.626, N9 2.523, H21 2.047
N9: C8 2.523, C10 2.525
C10: N9 2.525, C11 2.623, H22 2.046
C11: C6 2.633, C10 2.623, H23 2.044

Angles: C1–C2–Cl3 109°, C1–C2–C4 112°, Cl3–C2–C4 110°, C2–C4–C5 115°, C4–C5–C6 112°, C5–C6–C7 122°, C5–C6–C11 121°, C7–C6–C11 117°, C6–C7–C8 119°, C7–C8–N9 124°, C8–N9–C10 116°, N9–C10–C11 124°, C6–C11–C10 119°

atom x y z
C1 -3.823 4.391 1.227
C2 -2.314 1.987 1.567
Cl3 -3.422 0.370 4.358
C4 0.501 2.484 1.792
C5 2.131 0.106 2.019
C6 1.818 -1.617 -0.218
C7 0.350 -3.794 -0.093
C8 0.055 -5.272 -2.243
N9 1.101 -4.736 -4.475
C10 2.511 -2.644 -4.583
C11 2.918 -1.048 -2.541
H12 -5.835 3.989 1.105
H13 -3.505 5.671 2.808
H14 -3.232 5.328 -0.509
H15 -2.689 0.674 0.029
H16 1.061 3.534 0.102
H17 0.830 3.711 3.416
H18 4.105 0.677 2.174
H19 1.636 -0.898 3.746
H20 -0.566 -4.329 1.656
H21 -1.081 -6.973 -2.173
H22 3.359 -2.227 -6.398
H23 4.092 0.611 -2.762